## Reaction energies, calculated (isolated molecules, 298.15 K, from a machine-learned potential, ±3 kJ/mol)

{"reaction": "C=CCC(CCl)CC=O = C#CCC(CCl)CC=O + [H][H]", "reaction_enthalpy_kj_per_mol": 164.2, "delta_g_kj_per_mol": 128.6, "log10_k": -22.5}
{"reaction": "C#CCC(CCl)CC=NC + O = C#CCC(CCl)CC=O + CN", "reaction_enthalpy_kj_per_mol": 16.6, "delta_g_kj_per_mol": 12.2, "log10_k": -2.1}
{"reaction": "C#CCC(CCl)CCO = C#CCC(CCl)CC=O + [H][H]", "reaction_enthalpy_kj_per_mol": 68.0, "delta_g_kj_per_mol": 31.5, "log10_k": -5.5}
{"reaction": "C#CCC(CCl)CC(O)O = C#CCC(CCl)CC=O + O", "reaction_enthalpy_kj_per_mol": 24.1, "delta_g_kj_per_mol": -23.7, "log10_k": 4.2}
{"reaction": "C#CCC(CC=O)C(Cl)Cl + Cl = C#CCC(CCl)CC=O + ClCl", "reaction_enthalpy_kj_per_mol": 112.3, "delta_g_kj_per_mol": 109.3, "log10_k": -19.1}
{"reaction": "C#CC + CC(CCl)CC=O = C#CCC(CCl)CC=O + C", "reaction_enthalpy_kj_per_mol": -9.7, "delta_g_kj_per_mol": -4.3, "log10_k": 0.8}
{"reaction": "C#CCCCCl + CCC=O = C#CCC(CCl)CC=O + C", "reaction_enthalpy_kj_per_mol": -17.9, "delta_g_kj_per_mol": -7.4, "log10_k": 1.3}
{"reaction": "C#CCC(CO)CC=O + Cl = C#CCC(CCl)CC=O + O", "reaction_enthalpy_kj_per_mol": -27.3, "delta_g_kj_per_mol": -31.7, "log10_k": 5.6}
{"reaction": "C=C=Cc1ccc(Cl)cc1Cl + Cl = C=C=Cc1ccc(Cl)cc1 + ClCl", "reaction_enthalpy_kj_per_mol": 118.5, "delta_g_kj_per_mol": 116.1, "log10_k": -20.3}
{"reaction": "C=C=Cc1ccc(Cl)c(Cl)c1 + Cl = C=C=Cc1ccc(Cl)cc1 + ClCl", "reaction_enthalpy_kj_per_mol": 114.0, "delta_g_kj_per_mol": 111.4, "log10_k": -19.5}
{"reaction": "C=C=C + Cc1ccc(Cl)cc1 = C=C=Cc1ccc(Cl)cc1 + C", "reaction_enthalpy_kj_per_mol": -27.5, "delta_g_kj_per_mol": -20.8, "log10_k": 3.6}
{"reaction": "Clc1ccc(C=C(Br)CBr)cc1 = C=C=Cc1ccc(Cl)cc1 + BrBr", "reaction_enthalpy_kj_per_mol": 151.3, "delta_g_kj_per_mol": 101.6, "log10_k": -17.8}
{"reaction": "C=C(Cl)Cc1ccc(Cl)cc1 = C=C=Cc1ccc(Cl)cc1 + Cl", "reaction_enthalpy_kj_per_mol": 98.7, "delta_g_kj_per_mol": 52.9, "log10_k": -9.3}
{"reaction": "Clc1ccc(C=C2CC=CCC2)cc1 = C=C=Cc1ccc(Cl)cc1 + C=CC=C", "reaction_enthalpy_kj_per_mol": 208.7, "delta_g_kj_per_mol": 145.8, "log10_k": -25.5}
{"reaction": "CC=Cc1ccc(Cl)cc1 = C=C=Cc1ccc(Cl)cc1 + [H][H]", "reaction_enthalpy_kj_per_mol": 170.6, "delta_g_kj_per_mol": 134.8, "log10_k": -23.6}
{"reaction": "C=C=Cc1ccc(Cl)c([N+](=O)[O-])c1 + O = C=C=Cc1ccc(Cl)cc1 + O[N+](=O)[O-]", "reaction_enthalpy_kj_per_mol": 97.7, "delta_g_kj_per_mol": 91.9, "log10_k": -16.1}
{"reaction": "CN=CC(CC(=O)OC)S(C)(=O)=O + O = COC(=O)CC(C=O)S(C)(=O)=O + CN", "reaction_enthalpy_kj_per_mol": 31.9, "delta_g_kj_per_mol": 26.5, "log10_k": -4.6}
{"reaction": "COC(=O)CC(C(O)C#N)S(C)(=O)=O = COC(=O)CC(C=O)S(C)(=O)=O + C#N", "reaction_enthalpy_kj_per_mol": 60.3, "delta_g_kj_per_mol": 8.9, "log10_k": -1.6}
{"reaction": "COC(=O)CC(C(=O)O)S(C)(=O)=O + O = COC(=O)CC(C=O)S(C)(=O)=O + OO", "reaction_enthalpy_kj_per_mol": 366.4, "delta_g_kj_per_mol": 359.3, "log10_k": -62.9}
{"reaction": "COC(=O)CC(Cl)(C=O)S(C)(=O)=O + Cl = COC(=O)CC(C=O)S(C)(=O)=O + ClCl", "reaction_enthalpy_kj_per_mol": 103.4, "delta_g_kj_per_mol": 98.3, "log10_k": -17.2}
{"reaction": "CO + CS(=O)(=O)C(C=O)CC(=O)O = COC(=O)CC(C=O)S(C)(=O)=O + O", "reaction_enthalpy_kj_per_mol": -20.9, "delta_g_kj_per_mol": -14.8, "log10_k": 2.6}
{"reaction": "CCC(=O)OC + CS(=O)(=O)CC=O = COC(=O)CC(C=O)S(C)(=O)=O + C", "reaction_enthalpy_kj_per_mol": -18.9, "delta_g_kj_per_mol": -6.0, "log10_k": 1.1}
{"reaction": "COC(=O)CC(C=NO)S(C)(=O)=O + O = COC(=O)CC(C=O)S(C)(=O)=O + NO", "reaction_enthalpy_kj_per_mol": 58.5, "delta_g_kj_per_mol": 52.2, "log10_k": -9.1}
{"reaction": "CS(=O)(=O)C(C=O)CC(=O)OCCl + Cl = COC(=O)CC(C=O)S(C)(=O)=O + ClCl", "reaction_enthalpy_kj_per_mol": 113.4, "delta_g_kj_per_mol": 108.1, "log10_k": -18.9}